Relaxed molecules: computed positions (Å); atoms in the order of the SMILES, hydrogens last

29
C11H17F
C -0.56 -2.30 -1.37
C -0.99 -1.01 -0.67
C -0.95 -1.23 0.84
C -2.41 -0.67 -1.10
C -0.03 0.15 -1.08
C 1.41 -0.15 -0.76
C 2.16 0.56 0.09
C 1.65 1.75 0.83
C 1.60 1.49 2.33
F 2.88 1.24 2.81
C 0.30 2.18 0.35
C -0.44 1.47 -0.50
H 0.41 -2.65 -1.03
H -1.29 -3.09 -1.18
H -0.51 -2.15 -2.46
H -1.28 -0.34 1.38
H -1.62 -2.05 1.12
H 0.05 -1.48 1.18
H -2.82 0.18 -0.55
H -2.45 -0.44 -2.17
H -3.07 -1.53 -0.91
H -0.13 0.22 -2.17
H 1.86 -0.99 -1.27
H 3.18 0.27 0.27
H 2.35 2.58 0.69
H 1.22 2.36 2.87
H 0.98 0.63 2.55
H -0.08 3.13 0.72
H -1.40 1.87 -0.81

Bonds of each atom but hydrogen, with their lengths:
C1: C2 1.53, H13 1.09, H14 1.09, H15 1.10
C2: C1 1.53, C3 1.53, C4 1.52, C5 1.56
C3: C2 1.53, H16 1.09, H17 1.10, H18 1.09
C4: C2 1.52, H19 1.09, H20 1.10, H21 1.10
C5: C2 1.56, C6 1.51, C12 1.50, H22 1.10
C6: C5 1.51, C7 1.34, H23 1.08
C7: C6 1.34, C8 1.49, H24 1.08
C8: C7 1.49, C9 1.52, C11 1.50, H25 1.09
C9: C8 1.52, F10 1.39, H26 1.09, H27 1.08
F10: C9 1.39
C11: C8 1.50, C12 1.33, H28 1.09
C12: C5 1.50, C11 1.33, H29 1.09

Double bonds: C6=C7, C11=C12

SMILES: CC(C)(C)[C@@H]1C=C[C@H](CF)C=C1

---

25
C7H15NOSi
C 3.03 0.02 -2.33
C 1.72 -0.02 -2.06
C 0.87 1.20 -1.88
C 0.18 1.22 -0.52
N -0.75 0.10 -0.42
C -1.32 -0.11 0.69
C -1.14 0.62 1.98
Si 0.15 -0.22 3.07
O -2.19 -1.13 0.83
C -2.37 -1.95 -0.32
H 3.55 0.96 -2.45
H 3.60 -0.89 -2.45
H 1.22 -0.97 -1.95
H 1.48 2.10 -2.00
H 0.09 1.22 -2.65
H 0.94 1.18 0.26
H -0.36 2.17 -0.41
H -2.09 0.62 2.52
H -0.84 1.65 1.81
H -0.26 -1.60 3.37
H 1.45 -0.24 2.37
H 0.29 0.54 4.33
H -3.08 -2.71 -0.02
H -2.76 -1.36 -1.15
H -1.43 -2.40 -0.62

Bonds of each atom but hydrogen, with their lengths:
C1: C2 1.34, H11 1.08, H12 1.08
C2: C1 1.34, C3 1.50, H13 1.08
C3: C2 1.50, C4 1.53, H14 1.09, H15 1.10
C4: C3 1.53, N5 1.46, H16 1.09, H17 1.10
N5: C4 1.46, C6 1.27
C6: N5 1.27, C7 1.49, O9 1.35
C7: C6 1.49, Si8 1.89, H18 1.09, H19 1.09
Si8: C7 1.89, H20 1.47, H21 1.48, H22 1.48
O9: C6 1.35, C10 1.42
C10: O9 1.42, H23 1.08, H24 1.09, H25 1.08

Double bonds: C1=C2, N5=C6

SMILES: C=CCC/N=C(\C[SiH3])OC

---

21
C8H12O
C -0.08 -2.51 0.34
C -0.71 -1.37 0.06
C -0.51 -0.60 -1.18
C -1.63 0.27 -1.70
C -0.41 0.92 -1.13
C -0.48 1.63 0.18
C 0.48 1.61 1.11
C 1.77 0.86 0.99
O 1.88 -0.16 1.98
H -0.27 -3.05 1.26
H 0.63 -2.95 -0.35
H -1.41 -0.96 0.77
H 0.12 -1.09 -1.92
H -1.79 0.31 -2.77
H -2.53 0.29 -1.10
H 0.28 1.34 -1.85
H -1.38 2.20 0.38
H 0.33 2.15 2.03
H 1.87 0.43 -0.01
H 2.61 1.52 1.15
H 1.23 -0.83 1.75

Bonds of each atom but hydrogen, with their lengths:
C1: C2 1.33, H10 1.08, H11 1.08
C2: C1 1.33, C3 1.47, H12 1.08
C3: C2 1.47, C4 1.51, C5 1.52, H13 1.09
C4: C3 1.51, C5 1.50, H14 1.08, H15 1.08
C5: C3 1.52, C4 1.50, C6 1.49, H16 1.08
C6: C5 1.49, C7 1.34, H17 1.08
C7: C6 1.34, C8 1.50, H18 1.08
C8: C7 1.50, O9 1.43, H19 1.09, H20 1.08
O9: C8 1.43, H21 0.96

Double bonds: C1=C2, C6=C7

SMILES: C=C[C@H]1C[C@H]1/C=C\CO

---

14
C5H8O
C -0.63 0.08 -1.39
C -0.29 -0.40 -0.19
C -0.05 -1.86 0.03
C -0.13 0.45 1.00
C 0.49 1.64 1.02
O 1.05 2.27 -0.04
H -0.71 -0.57 -2.25
H -0.89 1.13 -1.54
H -0.71 -2.24 0.81
H 0.98 -2.04 0.36
H -0.23 -2.44 -0.88
H -0.47 0.06 1.95
H 0.62 2.20 1.93
H 0.97 1.69 -0.81

Bonds of each atom but hydrogen, with their lengths:
C1: C2 1.34, H7 1.08, H8 1.09
C2: C1 1.34, C3 1.50, C4 1.47
C3: C2 1.50, H9 1.09, H10 1.10, H11 1.09
C4: C2 1.47, C5 1.34, H12 1.08
C5: C4 1.34, O6 1.35, H13 1.08
O6: C5 1.35, H14 0.97

Double bonds: C1=C2, C4=C5

SMILES: C=C(C)/C=C\O

---

14
C5H6N2S
N -1.59 2.24 -0.15
N -2.05 1.17 -0.89
C -1.35 0.10 -0.91
C -0.10 -0.23 -0.25
C 0.44 -1.50 -0.22
C 1.69 -1.57 0.44
C 2.09 -0.35 0.91
S 0.97 0.88 0.54
H -2.34 2.89 -0.04
H -1.21 1.98 0.76
H -1.75 -0.70 -1.52
H -0.06 -2.34 -0.67
H 2.26 -2.47 0.56
H 3.00 -0.11 1.44

Bonds of each atom but hydrogen, with their lengths:
N1: N2 1.38, H9 1.00, H10 1.02
N2: N1 1.38, C3 1.28
C3: N2 1.28, C4 1.45, H11 1.08
C4: C3 1.45, C5 1.38, S8 1.73
C5: C4 1.38, C6 1.42, H12 1.08
C6: C5 1.42, C7 1.37, H13 1.07
C7: C6 1.37, S8 1.70, H14 1.08
S8: C4 1.73, C7 1.70

Double bond: N2=C3
Aromatic bonds: C4:C5, C4:S8, C5:C6, C6:C7, C7:S8

SMILES: N/N=C\c1cccs1

---

26
C8H15BO2
C -2.70 -1.80 -0.07
C -1.72 -0.62 -0.14
C -1.79 -0.03 -1.55
C -2.16 0.42 0.89
C -0.33 -1.15 0.17
C 0.85 -0.51 0.22
C 1.08 0.91 -0.01
C 2.27 1.54 0.06
B 3.67 0.93 0.37
O 3.86 -0.39 0.62
O 4.79 1.73 0.41
H -3.71 -1.46 -0.29
H -2.43 -2.57 -0.80
H -2.69 -2.25 0.92
H -1.50 -0.78 -2.29
H -1.13 0.82 -1.68
H -2.81 0.29 -1.77
H -1.52 1.30 0.89
H -3.18 0.75 0.68
H -2.14 0.00 1.89
H -0.29 -2.22 0.38
H 1.73 -1.09 0.46
H 0.21 1.51 -0.24
H 2.24 2.60 -0.14
H 4.79 -0.58 0.80
H 4.61 2.65 0.23

Bonds of each atom but hydrogen, with their lengths:
C1: C2 1.54, H12 1.09, H13 1.09, H14 1.09
C2: C1 1.54, C3 1.53, C4 1.53, C5 1.52
C3: C2 1.53, H15 1.09, H16 1.08, H17 1.09
C4: C2 1.53, H18 1.09, H19 1.09, H20 1.08
C5: C2 1.52, C6 1.34, H21 1.09
C6: C5 1.34, C7 1.46, H22 1.08
C7: C6 1.46, C8 1.35, H23 1.08
C8: C7 1.35, B9 1.56, H24 1.08
B9: C8 1.56, O10 1.36, O11 1.38
O10: B9 1.36, H25 0.97
O11: B9 1.38, H26 0.95

Double bonds: C5=C6, C7=C8

SMILES: CC(C)(C)/C=C\C=C/B(O)O